Conformers (computed, gas phase, atoms numbered as in the SMILES, hydrogens last, ±0.1 kcal/mol):

F[C@@H]1C=C[C@@H](CCl)C=C1

conformer	shape	ΔE (kcal/mol)
1	C4-C5-C6-Cl7 -63°	0.00
2	C4-C5-C6-Cl7 64°	0.33

O=Cc1ncc(C(=O)O)cn1

conformer	shape	ΔE (kcal/mol)
1	O1-C2-C3-N4 0°; C5-C6-C7-O8 -180°; C6-C7-O9-H14 -180°	0.00
2	O1-C2-C3-N4 0°; C5-C6-C7-O8 161°; C6-C7-O9-H14 -6°	7.05

CC(C)(C)[C@H](Br)CC(F)(F)F

conformer	shape	ΔE (kcal/mol)
1	C1-C2-C5-Br6 -55°; C2-C5-C7-C8 -152°; C5-C7-C8-F9 57°	0.00
2	C1-C2-C5-Br6 -48°; C2-C5-C7-C8 -68°; C5-C7-C8-F9 -39°	2.68